Bond strengths (computed, isolated molecules, 298.15 K, ±2 kJ/mol)

O=C(NCc1ccccc1)OCC(F)(F)F

{"bond": "C-N", "radicals_formed": "O=[C]OCC(F)(F)F + [NH]Cc1ccccc1", "bond_dissociation_enthalpy_kj_per_mol": 437}
{"bond": "C-N", "radicals_formed": "[NH]C(=O)OCC(F)(F)F + [CH2]c1ccccc1 (benzyl radical)", "bond_dissociation_enthalpy_kj_per_mol": 358}
{"bond": "C-C", "radicals_formed": "[CH2]NC(=O)OCC(F)(F)F + [c]1ccccc1 (phenyl radical)", "bond_dissociation_enthalpy_kj_per_mol": 406}
{"bond": "C-O", "radicals_formed": "O=[C]NCc1ccccc1 + [O]CC(F)(F)F", "bond_dissociation_enthalpy_kj_per_mol": 418}
{"bond": "C-O", "radicals_formed": "[O]C(=O)NCc1ccccc1 + [CH2]C(F)(F)F", "bond_dissociation_enthalpy_kj_per_mol": 370}
{"bond": "C-C", "radicals_formed": "[CH2]OC(=O)NCc1ccccc1 + F[C](F)F", "bond_dissociation_enthalpy_kj_per_mol": 405}
{"bond": "C-F", "radicals_formed": "O=C(NCc1ccccc1)OC[C](F)F + [F] (fluorine atom)", "bond_dissociation_enthalpy_kj_per_mol": 532}
{"bond": "N-H", "radicals_formed": "O=C([N]Cc1ccccc1)OCC(F)(F)F + [H] (hydrogen atom)", "bond_dissociation_enthalpy_kj_per_mol": 456}
{"bond": "C-H", "radicals_formed": "O=C(N[CH]c1ccccc1)OCC(F)(F)F + [H] (hydrogen atom)", "bond_dissociation_enthalpy_kj_per_mol": 354}
{"bond": "C-H", "radicals_formed": "O=C(NCc1[c]cccc1)OCC(F)(F)F + [H] (hydrogen atom)", "bond_dissociation_enthalpy_kj_per_mol": 471}
{"bond": "C-H", "radicals_formed": "O=C(NCc1c[c]ccc1)OCC(F)(F)F + [H] (hydrogen atom)", "bond_dissociation_enthalpy_kj_per_mol": 472}
{"bond": "C-H", "radicals_formed": "O=C(NCc1cc[c]cc1)OCC(F)(F)F + [H] (hydrogen atom)", "bond_dissociation_enthalpy_kj_per_mol": 472}
{"bond": "C-H", "radicals_formed": "O=C(NCc1ccccc1)O[CH]C(F)(F)F + [H] (hydrogen atom)", "bond_dissociation_enthalpy_kj_per_mol": 416}

O=C(NCc1ccccc1)OCC1CC1

{"bond": "C-N", "radicals_formed": "O=[C]OCC1CC1 + [NH]Cc1ccccc1", "bond_dissociation_enthalpy_kj_per_mol": 427}
{"bond": "C-N", "radicals_formed": "[NH]C(=O)OCC1CC1 + [CH2]c1ccccc1 (benzyl radical)", "bond_dissociation_enthalpy_kj_per_mol": 352}
{"bond": "C-C", "radicals_formed": "[CH2]NC(=O)OCC1CC1 + [c]1ccccc1 (phenyl radical)", "bond_dissociation_enthalpy_kj_per_mol": 404}
{"bond": "C-O", "radicals_formed": "O=[C]NCc1ccccc1 + [O]CC1CC1", "bond_dissociation_enthalpy_kj_per_mol": 417}
{"bond": "C-O", "radicals_formed": "[O]C(=O)NCc1ccccc1 + [CH2]C1CC1", "bond_dissociation_enthalpy_kj_per_mol": 366}
{"bond": "C-C", "radicals_formed": "[CH2]OC(=O)NCc1ccccc1 + [CH]1CC1", "bond_dissociation_enthalpy_kj_per_mol": 414}
{"bond": "N-H", "radicals_formed": "O=C([N]Cc1ccccc1)OCC1CC1 + [H] (hydrogen atom)", "bond_dissociation_enthalpy_kj_per_mol": 452}
{"bond": "C-H", "radicals_formed": "O=C(N[CH]c1ccccc1)OCC1CC1 + [H] (hydrogen atom)", "bond_dissociation_enthalpy_kj_per_mol": 347}
{"bond": "C-H", "radicals_formed": "O=C(NCc1[c]cccc1)OCC1CC1 + [H] (hydrogen atom)", "bond_dissociation_enthalpy_kj_per_mol": 470}
{"bond": "C-H", "radicals_formed": "O=C(NCc1c[c]ccc1)OCC1CC1 + [H] (hydrogen atom)", "bond_dissociation_enthalpy_kj_per_mol": 471}
{"bond": "C-H", "radicals_formed": "O=C(NCc1cc[c]cc1)OCC1CC1 + [H] (hydrogen atom)", "bond_dissociation_enthalpy_kj_per_mol": 472}
{"bond": "C-H", "radicals_formed": "O=C(NCc1ccccc1)O[CH]C1CC1 + [H] (hydrogen atom)", "bond_dissociation_enthalpy_kj_per_mol": 405}
{"bond": "C-H", "radicals_formed": "O=C(NCc1ccccc1)OC[C]1CC1 + [H] (hydrogen atom)", "bond_dissociation_enthalpy_kj_per_mol": 449}
{"bond": "C-H", "radicals_formed": "O=C(NCc1ccccc1)OCC1[CH]C1 + [H] (hydrogen atom)", "bond_dissociation_enthalpy_kj_per_mol": 456}

O=C(NCc1ccccc1)OCCO

{"bond": "C-N", "radicals_formed": "O=[C]OCCO + [NH]Cc1ccccc1", "bond_dissociation_enthalpy_kj_per_mol": 432}
{"bond": "C-N", "radicals_formed": "[NH]C(=O)OCCO + [CH2]c1ccccc1 (benzyl radical)", "bond_dissociation_enthalpy_kj_per_mol": 356}
{"bond": "C-C", "radicals_formed": "[CH2]NC(=O)OCCO + [c]1ccccc1 (phenyl radical)", "bond_dissociation_enthalpy_kj_per_mol": 405}
{"bond": "C-O", "radicals_formed": "O=[C]NCc1ccccc1 + [O]CCO", "bond_dissociation_enthalpy_kj_per_mol": 420}
{"bond": "C-O", "radicals_formed": "[O]C(=O)NCc1ccccc1 + [CH2]CO", "bond_dissociation_enthalpy_kj_per_mol": 382}
{"bond": "C-C", "radicals_formed": "[CH2]OC(=O)NCc1ccccc1 + [CH2]O", "bond_dissociation_enthalpy_kj_per_mol": 368}
{"bond": "C-O", "radicals_formed": "[CH2]COC(=O)NCc1ccccc1 + [OH] (hydroxyl radical)", "bond_dissociation_enthalpy_kj_per_mol": 404}
{"bond": "N-H", "radicals_formed": "O=C([N]Cc1ccccc1)OCCO + [H] (hydrogen atom)", "bond_dissociation_enthalpy_kj_per_mol": 449}
{"bond": "C-H", "radicals_formed": "O=C(N[CH]c1ccccc1)OCCO + [H] (hydrogen atom)", "bond_dissociation_enthalpy_kj_per_mol": 351}
{"bond": "C-H", "radicals_formed": "O=C(NCc1[c]cccc1)OCCO + [H] (hydrogen atom)", "bond_dissociation_enthalpy_kj_per_mol": 471}
{"bond": "C-H", "radicals_formed": "O=C(NCc1c[c]ccc1)OCCO + [H] (hydrogen atom)", "bond_dissociation_enthalpy_kj_per_mol": 471}
{"bond": "C-H", "radicals_formed": "O=C(NCc1cc[c]cc1)OCCO + [H] (hydrogen atom)", "bond_dissociation_enthalpy_kj_per_mol": 472}
{"bond": "C-H", "radicals_formed": "O=C(NCc1ccccc1)O[CH]CO + [H] (hydrogen atom)", "bond_dissociation_enthalpy_kj_per_mol": 417}
{"bond": "C-H", "radicals_formed": "O=C(NCc1ccccc1)OC[CH]O + [H] (hydrogen atom)", "bond_dissociation_enthalpy_kj_per_mol": 382}
{"bond": "O-H", "radicals_formed": "[O]CCOC(=O)NCc1ccccc1 + [H] (hydrogen atom)", "bond_dissociation_enthalpy_kj_per_mol": 449}

O=C(NCc1ccccc1)OCF

{"bond": "C-N", "radicals_formed": "O=[C]OCF + [NH]Cc1ccccc1", "bond_dissociation_enthalpy_kj_per_mol": 432}
{"bond": "C-N", "radicals_formed": "[NH]C(=O)OCF + [CH2]c1ccccc1 (benzyl radical)", "bond_dissociation_enthalpy_kj_per_mol": 357}
{"bond": "C-C", "radicals_formed": "[CH2]NC(=O)OCF + [c]1ccccc1 (phenyl radical)", "bond_dissociation_enthalpy_kj_per_mol": 405}
{"bond": "C-O", "radicals_formed": "O=[C]NCc1ccccc1 + [O]CF", "bond_dissociation_enthalpy_kj_per_mol": 398}
{"bond": "C-O", "radicals_formed": "[O]C(=O)NCc1ccccc1 + [CH2]F", "bond_dissociation_enthalpy_kj_per_mol": 397}
{"bond": "C-F", "radicals_formed": "[CH2]OC(=O)NCc1ccccc1 + [F] (fluorine atom)", "bond_dissociation_enthalpy_kj_per_mol": 484}
{"bond": "N-H", "radicals_formed": "O=C([N]Cc1ccccc1)OCF + [H] (hydrogen atom)", "bond_dissociation_enthalpy_kj_per_mol": 456}
{"bond": "C-H", "radicals_formed": "O=C(N[CH]c1ccccc1)OCF + [H] (hydrogen atom)", "bond_dissociation_enthalpy_kj_per_mol": 372}
{"bond": "C-H", "radicals_formed": "O=C(NCc1[c]cccc1)OCF + [H] (hydrogen atom)", "bond_dissociation_enthalpy_kj_per_mol": 471}
{"bond": "C-H", "radicals_formed": "O=C(NCc1c[c]ccc1)OCF + [H] (hydrogen atom)", "bond_dissociation_enthalpy_kj_per_mol": 472}
{"bond": "C-H", "radicals_formed": "O=C(NCc1cc[c]cc1)OCF + [H] (hydrogen atom)", "bond_dissociation_enthalpy_kj_per_mol": 472}
{"bond": "C-H", "radicals_formed": "O=C(NCc1ccccc1)O[CH]F + [H] (hydrogen atom)", "bond_dissociation_enthalpy_kj_per_mol": 426}

O=C(NCc1ccccc1)OCS

{"bond": "C-N", "radicals_formed": "O=[C]OCS + [NH]Cc1ccccc1", "bond_dissociation_enthalpy_kj_per_mol": 432}
{"bond": "C-N", "radicals_formed": "[NH]C(=O)OCS + [CH2]c1ccccc1 (benzyl radical)", "bond_dissociation_enthalpy_kj_per_mol": 354}
{"bond": "C-C", "radicals_formed": "[CH2]NC(=O)OCS + [c]1ccccc1 (phenyl radical)", "bond_dissociation_enthalpy_kj_per_mol": 404}
{"bond": "C-O", "radicals_formed": "O=[C]NCc1ccccc1 + [O]CS", "bond_dissociation_enthalpy_kj_per_mol": 415}
{"bond": "C-O", "radicals_formed": "[O]C(=O)NCc1ccccc1 + [CH2]S", "bond_dissociation_enthalpy_kj_per_mol": 350}
{"bond": "C-S", "radicals_formed": "[CH2]OC(=O)NCc1ccccc1 + [SH] (sulfanyl radical)", "bond_dissociation_enthalpy_kj_per_mol": 313}
{"bond": "N-H", "radicals_formed": "O=C([N]Cc1ccccc1)OCS + [H] (hydrogen atom)", "bond_dissociation_enthalpy_kj_per_mol": 453}
{"bond": "C-H", "radicals_formed": "O=C(N[CH]c1ccccc1)OCS + [H] (hydrogen atom)", "bond_dissociation_enthalpy_kj_per_mol": 346}
{"bond": "C-H", "radicals_formed": "O=C(NCc1[c]cccc1)OCS + [H] (hydrogen atom)", "bond_dissociation_enthalpy_kj_per_mol": 470}
{"bond": "C-H", "radicals_formed": "O=C(NCc1c[c]ccc1)OCS + [H] (hydrogen atom)", "bond_dissociation_enthalpy_kj_per_mol": 471}
{"bond": "C-H", "radicals_formed": "O=C(NCc1cc[c]cc1)OCS + [H] (hydrogen atom)", "bond_dissociation_enthalpy_kj_per_mol": 472}
{"bond": "C-H", "radicals_formed": "O=C(NCc1ccccc1)O[CH]S + [H] (hydrogen atom)", "bond_dissociation_enthalpy_kj_per_mol": 406}
{"bond": "S-H", "radicals_formed": "O=C(NCc1ccccc1)OC[S] + [H] (hydrogen atom)", "bond_dissociation_enthalpy_kj_per_mol": 367}

O=C(NCc1ccccc1)OCc1ccccc1

{"bond": "C-N", "radicals_formed": "O=[C]OCc1ccccc1 + [NH]Cc1ccccc1", "bond_dissociation_enthalpy_kj_per_mol": 429}
{"bond": "C-N", "radicals_formed": "[NH]C(=O)OCc1ccccc1 + [CH2]c1ccccc1 (benzyl radical)", "bond_dissociation_enthalpy_kj_per_mol": 353}
{"bond": "C-C", "radicals_formed": "[CH2]NC(=O)OCc1ccccc1 + [c]1ccccc1 (phenyl radical)", "bond_dissociation_enthalpy_kj_per_mol": 406}
{"bond": "C-O", "radicals_formed": "O=[C]NCc1ccccc1 + [O]Cc1ccccc1", "bond_dissociation_enthalpy_kj_per_mol": 419}
{"bond": "C-O", "radicals_formed": "[O]C(=O)NCc1ccccc1 + [CH2]c1ccccc1 (benzyl radical)", "bond_dissociation_enthalpy_kj_per_mol": 323}
{"bond": "C-C", "radicals_formed": "[CH2]OC(=O)NCc1ccccc1 + [c]1ccccc1 (phenyl radical)", "bond_dissociation_enthalpy_kj_per_mol": 428}
{"bond": "N-H", "radicals_formed": "O=C([N]Cc1ccccc1)OCc1ccccc1 + [H] (hydrogen atom)", "bond_dissociation_enthalpy_kj_per_mol": 445}
{"bond": "C-H", "radicals_formed": "O=C(N[CH]c1ccccc1)OCc1ccccc1 + [H] (hydrogen atom)", "bond_dissociation_enthalpy_kj_per_mol": 349}
{"bond": "C-H", "radicals_formed": "O=C(NCc1[c]cccc1)OCc1ccccc1 + [H] (hydrogen atom)", "bond_dissociation_enthalpy_kj_per_mol": 471}
{"bond": "C-H", "radicals_formed": "O=C(NCc1c[c]ccc1)OCc1ccccc1 + [H] (hydrogen atom)", "bond_dissociation_enthalpy_kj_per_mol": 471}
{"bond": "C-H", "radicals_formed": "O=C(NCc1cc[c]cc1)OCc1ccccc1 + [H] (hydrogen atom)", "bond_dissociation_enthalpy_kj_per_mol": 472}
{"bond": "C-H", "radicals_formed": "O=C(NCc1ccccc1)O[CH]c1ccccc1 + [H] (hydrogen atom)", "bond_dissociation_enthalpy_kj_per_mol": 364}
{"bond": "C-H", "radicals_formed": "O=C(NCc1ccccc1)OCc1[c]cccc1 + [H] (hydrogen atom)", "bond_dissociation_enthalpy_kj_per_mol": 472}
{"bond": "C-H", "radicals_formed": "O=C(NCc1ccccc1)OCc1c[c]ccc1 + [H] (hydrogen atom)", "bond_dissociation_enthalpy_kj_per_mol": 471}
{"bond": "C-H", "radicals_formed": "O=C(NCc1ccccc1)OCc1cc[c]cc1 + [H] (hydrogen atom)", "bond_dissociation_enthalpy_kj_per_mol": 472}

O=C(O)CNC(=O)OCC(=O)O

{"bond": "C-O", "radicals_formed": "O=[C]CNC(=O)OCC(=O)O + [OH] (hydroxyl radical)", "bond_dissociation_enthalpy_kj_per_mol": 461}
{"bond": "C-C", "radicals_formed": "O=[C]O + [CH2]NC(=O)OCC(=O)O", "bond_dissociation_enthalpy_kj_per_mol": 361}
{"bond": "C-N", "radicals_formed": "[CH2]C(=O)O + [NH]C(=O)OCC(=O)O", "bond_dissociation_enthalpy_kj_per_mol": 387}
{"bond": "C-N", "radicals_formed": "[NH]CC(=O)O + O=[C]OCC(=O)O", "bond_dissociation_enthalpy_kj_per_mol": 433}
{"bond": "C-O", "radicals_formed": "O=[C]NCC(=O)O + [O]CC(=O)O", "bond_dissociation_enthalpy_kj_per_mol": 422}
{"bond": "C-O", "radicals_formed": "[O]C(=O)NCC(=O)O + [CH2]C(=O)O", "bond_dissociation_enthalpy_kj_per_mol": 350}
{"bond": "C-C", "radicals_formed": "[CH2]OC(=O)NCC(=O)O + O=[C]O", "bond_dissociation_enthalpy_kj_per_mol": 376}
{"bond": "C-O", "radicals_formed": "O=[C]COC(=O)NCC(=O)O + [OH] (hydroxyl radical)", "bond_dissociation_enthalpy_kj_per_mol": 457}
{"bond": "O-H", "radicals_formed": "[O]C(=O)CNC(=O)OCC(=O)O + [H] (hydrogen atom)", "bond_dissociation_enthalpy_kj_per_mol": 466}
{"bond": "C-H", "radicals_formed": "O=C(O)[CH]NC(=O)OCC(=O)O + [H] (hydrogen atom)", "bond_dissociation_enthalpy_kj_per_mol": 352}
{"bond": "N-H", "radicals_formed": "O=C(O)C[N]C(=O)OCC(=O)O + [H] (hydrogen atom)", "bond_dissociation_enthalpy_kj_per_mol": 463}
{"bond": "C-H", "radicals_formed": "O=C(O)[CH]OC(=O)NCC(=O)O + [H] (hydrogen atom)", "bond_dissociation_enthalpy_kj_per_mol": 389}
{"bond": "O-H", "radicals_formed": "[O]C(=O)COC(=O)NCC(=O)O + [H] (hydrogen atom)", "bond_dissociation_enthalpy_kj_per_mol": 466}

O=C(O)CNC(=O)OCC1CC1

{"bond": "C-O", "radicals_formed": "O=[C]CNC(=O)OCC1CC1 + [OH] (hydroxyl radical)", "bond_dissociation_enthalpy_kj_per_mol": 457}
{"bond": "C-C", "radicals_formed": "O=[C]O + [CH2]NC(=O)OCC1CC1", "bond_dissociation_enthalpy_kj_per_mol": 358}
{"bond": "C-N", "radicals_formed": "[CH2]C(=O)O + [NH]C(=O)OCC1CC1", "bond_dissociation_enthalpy_kj_per_mol": 383}
{"bond": "C-N", "radicals_formed": "[NH]CC(=O)O + O=[C]OCC1CC1", "bond_dissociation_enthalpy_kj_per_mol": 422}
{"bond": "C-O", "radicals_formed": "O=[C]NCC(=O)O + [O]CC1CC1", "bond_dissociation_enthalpy_kj_per_mol": 415}
{"bond": "C-O", "radicals_formed": "[O]C(=O)NCC(=O)O + [CH2]C1CC1", "bond_dissociation_enthalpy_kj_per_mol": 366}
{"bond": "C-C", "radicals_formed": "[CH2]OC(=O)NCC(=O)O + [CH]1CC1", "bond_dissociation_enthalpy_kj_per_mol": 412}
{"bond": "O-H", "radicals_formed": "[O]C(=O)CNC(=O)OCC1CC1 + [H] (hydrogen atom)", "bond_dissociation_enthalpy_kj_per_mol": 462}
{"bond": "C-H", "radicals_formed": "O=C(O)[CH]NC(=O)OCC1CC1 + [H] (hydrogen atom)", "bond_dissociation_enthalpy_kj_per_mol": 347}
{"bond": "N-H", "radicals_formed": "O=C(O)C[N]C(=O)OCC1CC1 + [H] (hydrogen atom)", "bond_dissociation_enthalpy_kj_per_mol": 456}
{"bond": "C-H", "radicals_formed": "O=C(O)CNC(=O)O[CH]C1CC1 + [H] (hydrogen atom)", "bond_dissociation_enthalpy_kj_per_mol": 403}
{"bond": "C-H", "radicals_formed": "O=C(O)CNC(=O)OC[C]1CC1 + [H] (hydrogen atom)", "bond_dissociation_enthalpy_kj_per_mol": 449}
{"bond": "C-H", "radicals_formed": "O=C(O)CNC(=O)OCC1[CH]C1 + [H] (hydrogen atom)", "bond_dissociation_enthalpy_kj_per_mol": 456}